**Conformers, calculated (isolated molecules, atoms numbered as in the SMILES, hydrogens last, ±0.1 kcal/mol)**

**CC(C)(C)CCc1nnc(S(=O)(=O)c2nnno2)o1**

conformer,shape,energy above the lowest (kcal/mol)
1,C1-C2-C5-C6 63°; C2-C5-C6-C7 77°; C5-C6-C7-N8 -127°; N9-C10-S11-O12 -147°; C10-S11-C14-N15 6°,0.00
2,C1-C2-C5-C6 -59°; C2-C5-C6-C7 -178°; C5-C6-C7-N8 -111°; N9-C10-S11-O12 -150°; C10-S11-C14-N15 6°,0.02
3,C1-C2-C5-C6 -68°; C2-C5-C6-C7 70°; C5-C6-C7-N8 -127°; N9-C10-S11-O12 -151°; C10-S11-C14-N15 7°,0.03
4,C1-C2-C5-C6 61°; C2-C5-C6-C7 179°; C5-C6-C7-N8 109°; N9-C10-S11-O12 -150°; C10-S11-C14-N15 5°,0.14
5,C1-C2-C5-C6 60°; C2-C5-C6-C7 178°; C5-C6-C7-N8 -117°; N9-C10-S11-O12 105°; C10-S11-C14-N15 103°,1.11

**C#Cc1cc(C(N)=O)cc(C(=O)O)c1**

conformer,shape,energy above the lowest (kcal/mol)
1,C4-C5-C6-N7 -164°; C5-C6-N7-H17 174°; C9-C10-C11-O12 -1°; C10-C11-O13-H20 -180°,0.00
2,C4-C5-C6-N7 -162°; C5-C6-N7-H17 173°; C9-C10-C11-O12 179°; C10-C11-O13-H20 180°,0.37
3,C4-C5-C6-N7 21°; C5-C6-N7-H17 22°; C9-C10-C11-O12 1°; C10-C11-O13-H20 180°,0.89
4,C4-C5-C6-N7 19°; C5-C6-N7-H17 173°; C9-C10-C11-O12 163°; C10-C11-O13-H20 -6°,5.93
5,C4-C5-C6-N7 166°; C5-C6-N7-H17 -17°; C9-C10-C11-O12 -15°; C10-C11-O13-H20 -6°,6.29

**CC(=O)C[C@H](S)CO**

conformer,shape,energy above the lowest (kcal/mol)
1,C1-C2-C4-C5 -168°; C2-C4-C5-S6 -168°; C4-C5-S6-H15 174°; C4-C5-C7-O8 58°; C5-C7-O8-H18 56°,0.00
2,C1-C2-C4-C5 -111°; C2-C4-C5-S6 71°; C4-C5-S6-H15 -77°; C4-C5-C7-O8 -45°; C5-C7-O8-H18 80°; hydrogen bond O8-H···O3 2.10 Å,0.04
3,C1-C2-C4-C5 -167°; C2-C4-C5-S6 -155°; C4-C5-S6-H15 -63°; C4-C5-C7-O8 -46°; C5-C7-O8-H18 -51°; hydrogen bond O8-H···O3 2.24 Å,0.23
4,C1-C2-C4-C5 171°; C2-C4-C5-S6 -67°; C4-C5-S6-H15 62°; C4-C5-C7-O8 56°; C5-C7-O8-H18 64°,0.97
5,C1-C2-C4-C5 170°; C2-C4-C5-S6 70°; C4-C5-S6-H15 -62°; C4-C5-C7-O8 -50°; C5-C7-O8-H18 178°,1.00

**NC[C@H]1C[C@H](S)[C@@H]([N+](=O)[O-])C[C@@H]1NCc1c[nH]nn1**

conformer,shape,energy above the lowest (kcal/mol)
1,H20-N1-C2-C3 -158°; N1-C2-C3-C4 -176°; C4-C5-S6-H28 72°; C5-C7-N8-O9 -161°; C11-C12-N13-C14 75°; hydrogen bond N13-H···N1 2.21 Å,0.00
2,H20-N1-C2-C3 164°; N1-C2-C3-C4 57°; C4-C5-S6-H28 -53°; C5-C7-N8-O9 173°; C11-C12-N13-C14 69°; C2 on C3 equatorial; S6 on C5 axial; N8 on C7 axial; N13 on C12 equatorial,1.45
3,H20-N1-C2-C3 54°; N1-C2-C3-C4 -65°; C4-C5-S6-H28 -56°; C5-C7-N8-O9 -144°; C11-C12-N13-C14 75°,2.73
4,H20-N1-C2-C3 76°; N1-C2-C3-C4 -66°; C4-C5-S6-H28 -74°; C5-C7-N8-O9 -146°; C11-C12-N13-C14 162°,3.02
5,H20-N1-C2-C3 -73°; N1-C2-C3-C4 -176°; C4-C5-S6-H28 -73°; C5-C7-N8-O9 -145°; C11-C12-N13-C14 -94°,3.88